Computed positions (Å) and forces (eV/Å, ±0.009), one bond to hydrogen stretched or pressed. Atoms in the order of the SMILES, hydrogens last

molecule                    bond     relaxed length (Å)  length (Å)  force on H, away from its neighbour (eV/Å)  energy above the relaxed shape (eV)
C=C[C@H](S/C=C\P(C)C)C(C)C  C12–H31  1.091               0.960       6.347                                       0.364

## C=C[C@H](S/C=C\P(C)C)C(C)C

{"atoms": ["C", "C", "C", "S", "C", "C", "P", "C", "C", "C", "C", "C", "H", "H", "H", "H", "H", "H", "H", "H", "H", "H", "H", "H", "H", "H", "H", "H", "H", "H", "H"],
 "positions": [[0.326, -0.154, 3.302], [-0.103, -0.84, 2.242], [0.695, -1.012, 0.992], [-0.178, -0.252, -0.426], [-0.12, 1.426, 0.058], [-0.683, 2.424, -0.639], [-1.644, 2.181, -2.157], [-2.05, 3.936, -2.514], [-0.278, 1.94, -3.37], [1.003, -2.474, 0.632], [1.943, -3.077, 1.671], [-0.247, -3.332, 0.477], [1.304, 0.311, 3.31], [-0.286, -0.04, 4.185], [-1.091, -1.284, 2.249], [1.645, -0.479, 1.095], [0.427, 1.62, 0.973], [-0.571, 3.431, -0.25], [-1.161, 4.568, -2.511], [-2.754, 4.305, -1.77], [-2.528, 4.003, -3.49], [-0.699, 1.899, -4.374], [0.456, 2.743, -3.317], [0.214, 0.99, -3.167], [1.523, -2.448, -0.33], [2.22, -4.091, 1.386], [2.857, -2.49, 1.768], [1.462, -3.118, 2.648], [0.028, -4.328, 0.129], [-0.95, -2.906, -0.237], [-0.701, -3.435, 1.317]],
 "forces": [[-0.023, -0.005, 0.011], [0.001, -0.006, -0.014], [0.02, 0.027, -0.002], [0.008, 0.01, 0.016], [0.008, -0.02, 0.002], [-0.008, 0.006, -0.012], [0.013, 0.003, -0.008], [-0.009, -0.003, -0.013], [-0.019, -0.015, 0.019], [0.088, 0.015, -0.123], [-0.037, 0.008, 0.002], [2.79, 0.587, -5.288], [0.011, 0.001, 0.002], [0.009, -0.001, -0.007], [-0.006, -0.006, 0.005], [-0.025, -0.02, -0.003], [-0.001, 0.004, 0.0], [-0.001, 0.004, 0.003], [0.002, 0.001, 0.001], [-0.005, -0.001, 0.006], [0.007, -0.003, 0.009], [-0.004, 0.0, -0.011], [0.011, 0.012, -0.001], [0.006, 0.006, -0.004], [0.017, 0.015, 0.016], [0.006, -0.016, -0.001], [-0.001, 0.003, 0.005], [0.017, 0.0, 0.004], [0.04, 0.043, -0.09], [0.066, 0.0, -0.091], [-2.978, -0.648, 5.567]]}